**Computed vibrations (isolated molecules, harmonic)**

**N#Cc1ccc(/C=C/O)cc1, C9H7NO**

Frequencies (harmonic, cm-1): 36, 93, 111, 173, 185, 298, 327, 406, 409, 456, 484, 529, 552, 557, 657, 734, 756, 821, 846, 863, 875, 962, 975, 987, 1037, 1126, 1138, 1198, 1215, 1229, 1282, 1316, 1341, 1348, 1412, 1446, 1549, 1602, 1657, 1708, 2278, 3145, 3184, 3193, 3210, 3210, 3218, 3817
Zero-point energy: 359 kJ/mol
Entropy at 298.15 K (vibrations below 60 cm^-1 counted as 60): 406.1 J/(mol K)
Rotational constants (GHz): 4.888, 0.468, 0.428

**N#Cc1ccc(/C=C\O)cc1, C9H7NO**

Frequencies (harmonic, cm-1): 42, 94, 123, 195, 212, 309, 319, 397, 398, 409, 524, 549, 578, 637, 658, 735, 771, 778, 844, 852, 865, 937, 977, 996, 1040, 1065, 1135, 1199, 1225, 1229, 1262, 1308, 1325, 1351, 1439, 1465, 1548, 1600, 1657, 1727, 2278, 3177, 3184, 3198, 3203, 3210, 3248, 3874
Zero-point energy: 360 kJ/mol
Entropy at 298.15 K (vibrations below 60 cm^-1 counted as 60): 402.9 J/(mol K)
Rotational constants (GHz): 3.630, 0.552, 0.479

**COCc1nnc(OC)nc1N[C@H](Cl)[C@]1(OC)CSCS1, C11H17ClN4O3S2**

Frequencies (harmonic, cm-1): 14, 24, 41, 54, 76, 83, 102, 104, 110, 127, 136, 159, 177, 194, 199, 206, 219, 231, 234, 247, 278, 291, 326, 356, 361, 380, 404, 426, 445, 468, 482, 561, 609, 611, 640, 664, 708, 717, 738, 747, 763, 795, 810, 827, 851, 864, 880, 968, 988, 1011, 1036, 1065, 1088, 1108, 1119, 1128, 1146, 1156, 1167, 1182, 1187, 1188, 1206, 1210, 1226, 1228, 1234, 1254, 1260, 1294, 1307, 1339, 1370, 1395, 1433, 1441, 1461, 1470, 1476, 1480, 1495, 1500, 1504, 1507, 1508, 1509, 1518, 1522, 1550, 1610, 1621, 2978, 3007, 3032, 3051, 3063, 3066, 3068, 3072, 3108, 3120, 3137, 3146, 3147, 3150, 3164, 3175, 3558
Zero-point energy: 773 kJ/mol
Entropy at 298.15 K (vibrations below 60 cm^-1 counted as 60): 655.3 J/(mol K)
Rotational constants (GHz): 0.301, 0.171, 0.141

**COCc1nnc(OC)nc1N[C@H](Cl)[C@@]1(OC)CSCS1, C11H17ClN4O3S2**

Frequencies (harmonic, cm-1): 20, 37, 45, 54, 74, 86, 98, 107, 109, 133, 151, 163, 175, 194, 201, 206, 227, 230, 237, 250, 284, 313, 328, 351, 378, 390, 395, 430, 455, 470, 484, 556, 596, 610, 639, 660, 678, 717, 738, 746, 759, 790, 803, 824, 833, 866, 882, 983, 986, 1012, 1035, 1046, 1090, 1114, 1122, 1134, 1155, 1157, 1170, 1181, 1186, 1187, 1210, 1211, 1227, 1228, 1236, 1254, 1261, 1285, 1302, 1324, 1370, 1395, 1432, 1441, 1457, 1469, 1476, 1482, 1496, 1498, 1505, 1508, 1508, 1510, 1518, 1522, 1551, 1610, 1622, 2981, 3009, 3034, 3061, 3064, 3068, 3075, 3078, 3108, 3134, 3136, 3142, 3143, 3146, 3155, 3175, 3535
Zero-point energy: 773 kJ/mol
Entropy at 298.15 K (vibrations below 60 cm^-1 counted as 60): 652.3 J/(mol K)
Rotational constants (GHz): 0.317, 0.175, 0.154

**CN(COc1cccc([Si](C)(C)C)c1)[C@H]1CCN[C@@H](OCCO)S1, C17H30N2O3SSi**

Frequencies (harmonic, cm-1): 9, 23, 33, 42, 52, 58, 60, 72, 87, 99, 112, 140, 148, 159, 170, 183, 185, 188, 193, 206, 219, 241, 250, 255, 262, 270, 305, 314, 333, 353, 368, 382, 406, 408, 424, 431, 448, 477, 494, 529, 543, 585, 610, 629, 639, 676, 689, 699, 702, 710, 718, 768, 769, 771, 806, 840, 848, 860, 863, 866, 882, 885, 891, 915, 919, 929, 942, 983, 990, 1015, 1016, 1036, 1066, 1068, 1078, 1093, 1106, 1131, 1135, 1141, 1148, 1163, 1173, 1183, 1207, 1225, 1238, 1251, 1269, 1270, 1282, 1284, 1286, 1290, 1297, 1298, 1323, 1344, 1349, 1374, 1378, 1388, 1394, 1405, 1414, 1418, 1438, 1443, 1456, 1459, 1460, 1461, 1469, 1470, 1476, 1477, 1491, 1498, 1500, 1505, 1507, 1515, 1515, 1521, 1618, 1631, 2960, 2984, 2997, 3014, 3022, 3024, 3024, 3027, 3035, 3038, 3092, 3094, 3096, 3101, 3101, 3104, 3106, 3108, 3109, 3112, 3114, 3115, 3142, 3157, 3165, 3184, 3193, 3200, 3493, 3824
Zero-point energy: 1205 kJ/mol
Entropy at 298.15 K (vibrations below 60 cm^-1 counted as 60): 749.5 J/(mol K)
Rotational constants (GHz): 0.224, 0.190, 0.124

**CC(=O)O[N@]1C[C@H]1Cl, C4H6ClNO2**

Frequencies (harmonic, cm-1): 16, 61, 103, 129, 234, 315, 366, 407, 498, 601, 644, 717, 816, 889, 909, 981, 1020, 1040, 1068, 1089, 1111, 1156, 1244, 1251, 1339, 1406, 1478, 1483, 1490, 1826, 3067, 3147, 3154, 3180, 3217, 3259
Zero-point energy: 267 kJ/mol
Entropy at 298.15 K (vibrations below 60 cm^-1 counted as 60): 389.1 J/(mol K)
Rotational constants (GHz): 5.669, 0.780, 0.732